**Conformers of N[C@]1(O)C[C@@H]1N(C(=O)c1ccccn1)C(F)(F)F, computed (isolated molecules, atoms numbered as in the SMILES, hydrogens last, ±0.1 kcal/mol)**

| conformer | shape | ΔE (kcal/mol) |
| --- | --- | --- |
| 1 | H19-N1-C2-O3 -60°; N1-C2-O3-H21 72°; C4-C5-N6-C7 -130°; C5-N6-C7-O8 -10°; N6-C7-C9-C10 150° | 0.00 |
| 2 | H19-N1-C2-O3 73°; N1-C2-O3-H21 85°; C4-C5-N6-C7 -114°; C5-N6-C7-O8 157°; N6-C7-C9-C10 162° | 0.12 |
| 3 | H19-N1-C2-O3 167°; N1-C2-O3-H21 -52°; C4-C5-N6-C7 -119°; C5-N6-C7-O8 153°; N6-C7-C9-C10 156° | 1.68 |
| 4 | H19-N1-C2-O3 58°; N1-C2-O3-H21 69°; C4-C5-N6-C7 46°; C5-N6-C7-O8 -165°; N6-C7-C9-C10 -147° | 1.90 |
| 5 | H19-N1-C2-O3 -72°; N1-C2-O3-H21 -48°; C4-C5-N6-C7 48°; C5-N6-C7-O8 -163°; N6-C7-C9-C10 -149° | 2.67 |